Bond lengths and angles (computed, isolated molecules, atoms numbered as in the SMILES, hydrogens last)

**C#C[C@H]1C[C@]2(CSc3ccnnc3)CC[C@@H]2CN1**

| bond | length (Å) |
| --- | --- |
| C1#C2 | 1.205 |
| C2-C3 | 1.462 |
| C3-C4 | 1.528 |
| C4-C5 | 1.524 |
| C5-C6 | 1.525 |
| C6-S7 | 1.812 |
| S7-C8 | 1.746 |
| C8:C9 | 1.387 |
| C9:C10 | 1.387 |
| C10:N11 | 1.334 |
| N11:N12 | 1.329 |
| N12:C13 | 1.331 |
| C5-C14 | 1.553 |
| C14-C15 | 1.546 |
| C15-C16 | 1.546 |
| C16-C17 | 1.524 |
| C17-N18 | 1.455 |
| N18-C3 | 1.462 |
| C16-C5 | 1.560 |
| C13:C8 | 1.400 |

| angle | value (degrees) |
| --- | --- |
| C1-C2-C3 | 179.9 |
| C2-C3-C4 | 110.9 |
| C2-C3-N18 | 110.5 |
| C4-C3-N18 | 108.2 |
| C3-C4-C5 | 112.7 |
| C4-C5-C6 | 110.3 |
| C4-C5-C14 | 119.6 |
| C4-C5-C16 | 117.6 |
| C6-C5-C14 | 111.1 |
| C6-C5-C16 | 108.5 |
| C14-C5-C16 | 87.8 |
| C5-C6-S7 | 110.1 |
| C6-S7-C8 | 102.5 |
| S7-C8-C9 | 119.0 |

**C#C[C@H]1C[C@@]2(CSc3ccnnc3)CC[C@H]2CN1**

| bond | length (Å) |
| --- | --- |
| C1#C2 | 1.205 |
| C2-C3 | 1.464 |
| C3-C4 | 1.535 |
| C4-C5 | 1.534 |
| C5-C6 | 1.526 |
| C6-S7 | 1.806 |
| S7-C8 | 1.748 |
| C8:C9 | 1.380 |
| C9:C10 | 1.395 |
| C10:N11 | 1.327 |
| N11:N12 | 1.337 |
| N12:C13 | 1.323 |
| C5-C14 | 1.546 |
| C14-C15 | 1.544 |
| C15-C16 | 1.545 |
| C16-C17 | 1.520 |
| C17-N18 | 1.459 |
| N18-C3 | 1.460 |
| C16-C5 | 1.558 |
| C13:C8 | 1.407 |

| angle | value (degrees) |
| --- | --- |
| C1-C2-C3 | 177.4 |
| C2-C3-C4 | 110.1 |
| C2-C3-N18 | 110.0 |
| C4-C3-N18 | 112.5 |
| C3-C4-C5 | 112.3 |
| C4-C5-C6 | 108.7 |
| C4-C5-C14 | 110.9 |
| C4-C5-C16 | 110.9 |
| C6-C5-C14 | 116.9 |
| C6-C5-C16 | 120.4 |
| C14-C5-C16 | 87.6 |
| C5-C6-S7 | 116.3 |
| C6-S7-C8 | 104.2 |
| S7-C8-C9 | 127.5 |

**C#C[C@H]1C[C@@]2(CSc3ccnnc3)CC[C@@H]2CN1**

| bond | length (Å) |
| --- | --- |
| C1#C2 | 1.205 |
| C2-C3 | 1.463 |
| C3-C4 | 1.558 |
| C4-C5 | 1.518 |
| C5-C6 | 1.533 |
| C6-S7 | 1.811 |
| S7-C8 | 1.745 |
| C8:C9 | 1.381 |
| C9:C10 | 1.395 |
| C10:N11 | 1.327 |
| N11:N12 | 1.338 |
| N12:C13 | 1.322 |
| C5-C14 | 1.555 |
| C14-C15 | 1.561 |
| C15-C16 | 1.543 |
| C16-C17 | 1.509 |
| C17-N18 | 1.474 |
| N18-C3 | 1.477 |
| C16-C5 | 1.538 |
| C13:C8 | 1.407 |

| angle | value (degrees) |
| --- | --- |
| C1-C2-C3 | 177.7 |
| C2-C3-C4 | 109.5 |
| C2-C3-N18 | 108.2 |
| C4-C3-N18 | 117.1 |
| C3-C4-C5 | 106.9 |
| C4-C5-C6 | 111.6 |
| C4-C5-C14 | 127.1 |
| C4-C5-C16 | 108.3 |
| C6-C5-C14 | 108.4 |
| C6-C5-C16 | 112.4 |
| C14-C5-C16 | 86.2 |
| C5-C6-S7 | 108.7 |
| C6-S7-C8 | 102.0 |
| S7-C8-C9 | 126.8 |